## Calculated isomers of C9H13N3OS2 (isolated molecules, 298.15 K, ±0.2 kcal/mol)

isomer	ΔH relative to the lowest isomer listed (kcal/mol)
CSc1cc(/C=N/O)c(NN)c(SC)c1	0.0
CSc1cc(/C=N\O)c(NN)c(SC)c1	2.0